## Reaction enthalpies from bond strengths (calculated, gas phase, 298.15 K, bond dissociation enthalpies in kcal/mol, machine-learned potential, ±0.6 kcal/mol)

C#Cc1cc(C2CC2)cc(F)n1 + ammonia (N) → aminocyclopropane (NC1CC1) + C#Cc1cccc(F)n1: ΔH 13.1 kcal/mol
  broken: C-C in C#Cc1cc(C2CC2)cc(F)n1 114.7, N-H in ammonia (N) 107.2
  formed: C-N in aminocyclopropane (NC1CC1) 95.6, C-H in C#Cc1cccc(F)n1 113.2